## Computed conformers (gas phase, atoms numbered as in the SMILES, hydrogens last, machine-learned potential, ±0.4 kJ/mol)

### c1cc(SC[C@@H]2CS2)c2c(n1)CC2

conformer	shape	relative energy (kJ/mol)
1	C2-C3-S4-C5 162°; C3-S4-C5-C6 -70°; S4-C5-C6-C7 -87°	0.00
2	C2-C3-S4-C5 -146°; C3-S4-C5-C6 78°; S4-C5-C6-C7 -87°	1.81
3	C2-C3-S4-C5 -8°; C3-S4-C5-C6 -74°; S4-C5-C6-C7 -84°	2.70
4	C2-C3-S4-C5 161°; C3-S4-C5-C6 -170°; S4-C5-C6-C7 -85°	6.38

### c1cc(SCc2[nH]ncc2OC2CCCCCC2)ns1

conformer	shape	relative energy (kJ/mol)
1	C2-C3-S4-C5 175°; C3-S4-C5-C6 80°; S4-C5-C6-N7 -79°; C9-C10-O11-C12 0°; C10-O11-C12-C13 -160°; hydrogen bond N7-H···N19 2.21 Å	0.00
2	C2-C3-S4-C5 -175°; C3-S4-C5-C6 -80°; S4-C5-C6-N7 79°; C9-C10-O11-C12 -60°; C10-O11-C12-C13 -61°; hydrogen bond N7-H···N19 2.21 Å	0.31
3	C2-C3-S4-C5 -174°; C3-S4-C5-C6 -81°; S4-C5-C6-N7 78°; C9-C10-O11-C12 -15°; C10-O11-C12-C13 -69°; hydrogen bond N7-H···N19 2.20 Å	1.85
4	C2-C3-S4-C5 -176°; C3-S4-C5-C6 -80°; S4-C5-C6-N7 78°; C9-C10-O11-C12 -17°; C10-O11-C12-C13 166°; hydrogen bond N7-H···N19 2.21 Å	2.69
5	C2-C3-S4-C5 -178°; C3-S4-C5-C6 -79°; S4-C5-C6-N7 82°; C9-C10-O11-C12 -104°; C10-O11-C12-C13 -163°; hydrogen bond N7-H···N19 2.24 Å	3.60

### c1cc(SCc2nnn[nH]2)ncn1

conformer	shape	relative energy (kJ/mol)
1	C2-C3-S4-C5 170°; C3-S4-C5-C6 82°; S4-C5-C6-N7 107°; hydrogen bond N10-H···N11 2.17 Å	0.00
2	C2-C3-S4-C5 180°; C3-S4-C5-C6 -72°; S4-C5-C6-N7 163°	12.87

19
c1cc(SCc2nnn[nH]2)ncn1 conformer 1, 0.00 kJ/mol
C 3.003 1.240 -0.753
C 2.474 0.695 0.396
C 1.092 0.476 0.412
S 0.396 -0.203 1.867
C -1.380 -0.022 1.565
C -1.967 -1.094 0.727
N -2.757 -2.060 1.141
N -3.045 -2.798 0.035
N -2.462 -2.314 -1.009
N -1.782 -1.237 -0.590
N 0.329 0.770 -0.641
C 0.959 1.308 -1.697
N 2.251 1.563 -1.818
H 4.063 1.438 -0.836
H 3.091 0.457 1.250
H -1.553 0.962 1.134
H -1.837 -0.072 2.550
H -1.207 -0.665 -1.189
H 0.332 1.556 -2.543

19
c1cc(SCc2nnn[nH]2)ncn1 conformer 2, 12.87 kJ/mol
C -1.229 2.070 -2.163
C -0.144 1.216 -2.191
C -0.127 0.211 -1.223
S 1.223 -0.918 -1.196
C 0.754 -1.958 0.199
C 0.891 -1.293 1.523
N 0.344 -1.696 2.646
N 0.764 -0.818 3.598
N 1.531 0.084 3.092
N 1.627 -0.205 1.782
N -1.092 0.078 -0.322
C -2.091 0.966 -0.396
N -2.218 1.958 -1.266
H -1.318 2.875 -2.880
H 0.645 1.320 -2.921
H 1.423 -2.816 0.141
H -0.269 -2.301 0.078
H 2.161 0.372 1.155
H -2.875 0.855 0.341

### c1cc(Sc2cnccn2)ncn1

conformer	shape	relative energy (kJ/mol)
1	C2-C3-S4-C5 177°; C3-S4-C5-C6 -57°	0.00
2	C2-C3-S4-C5 -178°; C3-S4-C5-C6 61°	0.03

19
c1cc(Sc2cnccn2)ncn1 conformer 1, 0.00 kJ/mol
C 2.421 -1.768 2.185
C 1.910 -0.487 2.155
C 0.961 -0.219 1.164
S 0.262 1.396 1.135
C -0.794 1.333 -0.285
C -0.298 1.008 -1.553
N -1.080 1.006 -2.624
C -2.357 1.348 -2.424
C -2.837 1.695 -1.171
N -2.056 1.684 -0.086
N 0.579 -1.142 0.290
C 1.152 -2.343 0.415
N 2.053 -2.718 1.315
H 3.155 -2.053 2.927
H 2.222 0.269 2.861
H 0.741 0.745 -1.688
H -3.006 1.352 -3.289
H -3.869 1.985 -1.027
H 0.841 -3.090 -0.302

19
c1cc(Sc2cnccn2)ncn1 conformer 2, 0.03 kJ/mol
C -3.238 0.909 -1.534
C -2.642 -0.291 -1.205
C -1.359 -0.217 -0.655
S -0.558 -1.735 -0.260
C 0.963 -1.171 0.453
C 0.970 -0.377 1.604
N 2.104 0.019 2.168
C 3.230 -0.397 1.581
C 3.218 -1.204 0.454
N 2.078 -1.595 -0.125
N -0.747 0.942 -0.453
C -1.428 2.037 -0.808
N -2.642 2.094 -1.341
H -4.229 0.934 -1.967
H -3.138 -1.237 -1.364
H 0.043 -0.065 2.063
H 4.163 -0.083 2.029
H 4.138 -1.544 -0.002
H -0.925 2.980 -0.640